Reaction enthalpies from bond strengths, calculated (gas phase, 298.15 K, bond dissociation enthalpies in kcal/mol, ±0.5 kcal/mol)

C#CCCC(=O)ON=C + BrBr → C#CCBr + C=NOC(=O)CBr: ΔH 2.2 kcal/mol
  broken: C-C in C#CCCC(=O)ON=C 75.3, Br-Br in BrBr 46.0
  formed: C-Br in C#CCBr 56.5, C-Br in C=NOC(=O)CBr 62.6